One bond to hydrogen stretched or pressed: computed positions (Å) and forces (eV/Å, ±0.009); atoms in the order of the SMILES, hydrogens last

molecule	bond	relaxed length (Å)	length (Å)	force on H, away from its neighbour (eV/Å)	energy above the relaxed shape (eV)
C/N=C(\CC(=O)O)CS(C)(=O)=O	C4–H16	1.087	1.196	-2.700	0.163
FC(F)/C=C/C=C\S	C4–H10	1.082	0.952	6.643	0.380
N#CC[C@@H](CO)COC(F)(F)F	C3–H13	1.088	1.197	-2.676	0.162
Nc1ccc([C@@H]2CC[C@H]2B(O)O)cc1	C13–H27	1.084	1.192	-2.759	0.167
CN(C)[C@@H]1NC(=O)[C@@H]1[Si](C)(C)C	C1–H13	1.087	1.196	-2.641	0.158
CC#CCC(=S)OCCc1ccccc1	C11–H25	1.082	1.190	-2.779	0.167

C/N=C(\CC(=O)O)CS(C)(=O)=O

{"atoms": ["C", "N", "C", "C", "C", "O", "O", "C", "S", "C", "O", "O", "H", "H", "H", "H", "H", "H", "H", "H", "H", "H", "H"],
 "positions": [[-0.398, 2.382, 1.245], [-0.644, 1.714, -0.017], [0.194, 0.877, -0.479], [1.5, 0.464, 0.157], [1.295, -0.43, 1.355], [0.251, -0.612, 1.925], [2.451, -0.986, 1.745], [-0.176, 0.21, -1.776], [-0.551, -1.525, -1.584], [-1.919, -1.541, -0.474], [-0.983, -2.016, -2.86], [0.57, -2.138, -0.926], [0.64, 2.368, 1.579], [-1.006, 1.896, 2.008], [-0.73, 3.414, 1.156], [2.194, -0.124, -0.619], [2.06, 1.338, 0.496], [2.246, -1.548, 2.503], [0.647, 0.207, -2.493], [-1.048, 0.69, -2.211], [-2.184, -2.589, -0.361], [-2.74, -0.985, -0.916], [-1.607, -1.118, 0.478]],
 "forces": [[-0.013, -0.012, 0.004], [-0.011, 0.035, 0.039], [0.05, -0.084, -0.125], [1.432, -1.175, -1.562], [0.131, -0.084, -0.073], [-0.034, 0.018, -0.005], [-0.023, 0.024, -0.009], [-0.005, -0.018, 0.018], [-0.053, 0.023, -0.062], [0.027, 0.006, 0.014], [0.015, 0.018, 0.042], [0.025, -0.042, 0.017], [0.004, 0.004, 0.005], [0.011, 0.008, -0.006], [-0.002, 0.001, 0.0], [-1.561, 1.323, 1.761], [0.044, -0.041, -0.052], [-0.004, -0.004, 0.015], [0.006, 0.006, 0.0], [-0.015, 0.004, -0.008], [-0.01, -0.018, 0.0], [-0.009, 0.01, -0.008], [-0.005, -0.001, -0.006]]}

FC(F)/C=C/C=C\S

{"atoms": ["F", "C", "F", "C", "C", "C", "C", "S", "H", "H", "H", "H", "H", "H"],
 "positions": [[-0.971, -2.653, -0.138], [-0.464, -2.32, 1.075], [-1.451, -2.525, 1.995], [-0.033, -0.895, 1.113], [-0.008, -0.104, 0.034], [0.413, 1.281, 0.077], [0.461, 2.095, -0.99], [0.029, 1.599, -2.614], [0.336, -3.024, 1.304], [0.235, -0.575, 1.969], [-0.32, -0.516, -0.918], [0.705, 1.687, 1.037], [0.784, 3.12, -0.879], [0.245, 2.788, -3.18]],
 "forces": [[0.0, -0.031, -0.005], [-0.006, 0.038, -0.119], [0.004, 0.005, 0.014], [-1.825, -2.182, -5.767], [-0.043, -0.099, -0.087], [-0.005, -0.02, 0.009], [0.006, 0.02, 0.004], [0.001, 0.002, 0.006], [-0.012, -0.003, 0.0], [1.874, 2.244, 5.965], [0.002, 0.023, -0.023], [0.007, 0.019, 0.009], [-0.005, -0.014, -0.004], [0.0, 0.0, -0.003]]}

N#CC[C@@H](CO)COC(F)(F)F

{"atoms": ["N", "C", "C", "C", "C", "O", "C", "O", "C", "F", "F", "F", "H", "H", "H", "H", "H", "H", "H", "H"],
 "positions": [[0.547, 3.755, -1.047], [0.679, 2.613, -0.924], [0.794, 1.168, -0.742], [-0.312, 0.63, 0.173], [-1.691, 0.879, -0.41], [-1.767, 0.179, -1.645], [-0.115, -0.853, 0.414], [1.14, -1.001, 1.102], [1.487, -2.264, 1.382], [0.591, -2.88, 2.161], [1.617, -3.014, 0.283], [2.646, -2.246, 2.013], [1.87, 0.92, -0.279], [0.725, 0.69, -1.719], [-0.257, 1.143, 1.135], [-1.835, 1.951, -0.556], [-2.452, 0.519, 0.287], [-2.567, 0.441, -2.101], [-0.916, -1.248, 1.039], [-0.085, -1.402, -0.525]],
 "forces": [[-0.015, 0.032, -0.006], [0.096, -0.108, 0.047], [2.131, -0.452, 0.941], [0.094, -0.021, 0.024], [0.039, -0.005, -0.039], [0.024, 0.001, 0.037], [0.006, 0.009, 0.01], [-0.005, -0.044, 0.023], [0.014, 0.032, -0.021], [-0.009, -0.012, 0.015], [-0.003, -0.004, -0.01], [-0.009, 0.002, 0.007], [-2.398, 0.572, -1.041], [0.084, -0.02, 0.025], [-0.007, 0.005, 0.006], [-0.004, 0.013, -0.006], [-0.008, -0.008, 0.01], [-0.033, 0.01, -0.018], [0.003, 0.002, 0.002], [0.001, -0.004, -0.005]]}

Nc1ccc([C@@H]2CC[C@H]2B(O)O)cc1

{"atoms": ["N", "C", "C", "C", "C", "C", "C", "C", "C", "B", "O", "O", "C", "C", "H", "H", "H", "H", "H", "H", "H", "H", "H", "H", "H", "H", "H", "H"],
 "positions": [[-2.061, 2.339, 3.39], [-1.555, 1.571, 2.338], [-0.651, 0.534, 2.586], [-0.197, -0.268, 1.549], [-0.625, -0.073, 0.233], [-0.107, -0.909, -0.894], [-0.031, -2.451, -0.806], [1.276, -2.393, -1.626], [1.431, -0.917, -1.186], [1.978, 0.216, -2.118], [1.663, 1.533, -1.901], [2.762, -0.082, -3.191], [-1.526, 0.965, 0.0], [-1.988, 1.778, 1.029], [-1.454, 2.394, 4.191], [-2.384, 3.253, 3.115], [-0.311, 0.354, 3.597], [0.508, -1.059, 1.772], [-0.639, -0.635, -1.809], [0.167, -2.767, 0.218], [-0.874, -3.018, -1.2], [2.072, -3.084, -1.363], [1.083, -2.465, -2.696], [1.945, -0.888, -0.219], [1.082, 1.651, -1.147], [3.011, 0.709, -3.675], [-1.917, 1.157, -1.11], [-2.693, 2.571, 0.818]],
 "forces": [[-0.024, 0.046, -0.029], [0.02, -0.012, 0.001], [-0.012, -0.015, -0.036], [-0.004, 0.028, 0.03], [-0.026, -0.015, -0.134], [0.005, 0.007, -0.013], [-0.006, -0.021, -0.032], [-0.009, 0.007, 0.006], [-0.012, -0.018, 0.02], [0.018, 0.043, -0.034], [0.033, -0.041, -0.045], [-0.017, -0.006, 0.025], [-0.851, 0.426, -2.356], [-0.061, 0.058, -0.083], [0.004, -0.001, -0.002], [0.015, -0.047, 0.015], [0.009, -0.003, 0.021], [-0.009, 0.007, -0.008], [0.009, -0.001, 0.019], [0.002, -0.006, 0.019], [0.015, 0.01, 0.009], [0.003, -0.003, -0.003], [0.005, 0.002, 0.0], [0.0, -0.003, -0.001], [-0.033, 0.013, 0.038], [0.001, 0.004, -0.003], [0.91, -0.443, 2.567], [0.013, -0.015, 0.008]]}

CN(C)[C@@H]1NC(=O)[C@@H]1[Si](C)(C)C

{"atoms": ["C", "N", "C", "C", "N", "C", "O", "C", "Si", "C", "C", "C", "H", "H", "H", "H", "H", "H", "H", "H", "H", "H", "H", "H", "H", "H", "H", "H", "H", "H"],
 "positions": [[-2.53, 0.066, -0.346], [-1.318, 0.551, -0.991], [-1.66, 1.238, -2.227], [-0.637, 1.439, -0.074], [0.526, 2.129, -0.629], [1.341, 1.792, 0.434], [2.434, 2.173, 0.76], [0.313, 0.794, 0.974], [0.963, -0.974, 0.739], [1.756, -1.132, -0.939], [-0.359, -2.277, 0.954], [2.249, -1.162, 2.077], [-3.05, -0.758, -1.04], [-3.251, 0.877, -0.165], [-2.284, -0.391, 0.61], [-2.299, 2.119, -2.052], [-0.753, 1.551, -2.737], [-2.2, 0.552, -2.875], [-1.349, 2.147, 0.382], [0.552, 2.991, -1.149], [0.055, 0.983, 2.016], [2.196, -2.124, -1.056], [1.019, -0.983, -1.727], [2.55, -0.396, -1.068], [0.117, -3.256, 1.026], [-0.938, -2.128, 1.867], [-1.045, -2.3, 0.109], [2.983, -0.359, 2.011], [1.798, -1.125, 3.072], [2.774, -2.114, 1.986]],
 "forces": [[-0.951, -1.605, -1.392], [-0.089, -0.076, -0.041], [-0.008, 0.0, 0.006], [-0.035, -0.018, 0.021], [0.002, -0.001, -0.011], [0.067, -0.012, 0.037], [-0.056, -0.009, -0.019], [-0.004, 0.029, -0.002], [0.009, -0.018, -0.015], [-0.007, -0.021, 0.016], [-0.012, 0.029, 0.014], [-0.023, -0.007, 0.037], [1.136, 1.813, 1.548], [-0.043, -0.062, -0.073], [-0.031, -0.068, -0.062], [0.004, -0.005, -0.005], [0.003, 0.009, -0.003], [0.004, 0.003, 0.001], [0.002, 0.005, 0.005], [-0.003, 0.007, -0.008], [-0.001, 0.0, 0.0], [-0.005, 0.013, -0.002], [-0.006, 0.0, -0.008], [0.013, 0.009, -0.002], [0.011, -0.021, 0.002], [0.005, -0.004, -0.007], [-0.004, 0.002, -0.008], [0.008, 0.013, -0.001], [0.012, 0.0, -0.026], [0.0, -0.008, -0.005]]}

CC#CCC(=S)OCCc1ccccc1

{"atoms": ["C", "C", "C", "C", "C", "S", "O", "C", "C", "C", "C", "C", "C", "C", "C", "H", "H", "H", "H", "H", "H", "H", "H", "H", "H", "H", "H", "H", "H"],
 "positions": [[-0.628, -2.951, -1.765], [-1.554, -2.145, -0.977], [-2.313, -1.471, -0.326], [-3.212, -0.618, 0.449], [-2.709, 0.808, 0.524], [-3.574, 2.105, 0.056], [-1.488, 0.828, 1.039], [-0.817, 2.09, 1.151], [0.577, 1.804, 1.672], [1.402, 0.992, 0.712], [1.452, -0.398, 0.809], [2.198, -1.146, -0.095], [2.897, -0.513, -1.116], [2.848, 0.872, -1.227], [2.106, 1.617, -0.316], [-0.384, -3.876, -1.247], [0.297, -2.401, -1.937], [-1.061, -3.204, -2.731], [-4.208, -0.605, 0.017], [-3.289, -0.996, 1.472], [-1.384, 2.731, 1.826], [-0.795, 2.56, 0.167], [0.498, 1.291, 2.632], [1.059, 2.766, 1.856], [0.842, -0.945, 1.672], [2.231, -2.223, -0.002], [3.481, -1.093, -1.817], [3.392, 1.373, -2.015], [2.079, 2.696, -0.402]],
 "forces": [[0.029, 0.031, -0.026], [-0.044, 0.044, 0.043], [0.048, -0.049, -0.037], [0.015, 0.012, 0.009], [-0.015, -0.03, 0.006], [-0.009, 0.022, -0.014], [0.009, 0.007, 0.014], [0.007, 0.011, -0.015], [-0.015, 0.008, 0.013], [-0.08, -0.07, 0.112], [-1.305, -1.155, 1.862], [-0.062, -0.096, 0.067], [-0.005, 0.045, 0.011], [-0.005, 0.016, 0.001], [0.037, -0.051, -0.035], [0.004, -0.023, 0.011], [-0.027, -0.008, 0.004], [-0.002, -0.002, -0.002], [-0.009, -0.005, -0.004], [-0.004, 0.007, -0.001], [0.002, -0.004, -0.004], [-0.002, -0.003, 0.013], [0.004, -0.002, -0.016], [0.004, 0.011, 0.003], [1.422, 1.28, -2.015], [0.007, 0.006, 0.001], [-0.001, -0.01, -0.002], [0.001, 0.001, -0.003], [-0.004, 0.011, 0.005]]}